Computed bond strengths (isolated molecules, 298.15 K, from a machine-learned potential, ±0.02 eV)

**CC(C)c1cccc(C(=O)C[N+](=O)[O-])c1**

bond	radicals formed	bond dissociation enthalpy (eV)
C-C	methyl radical, [CH3] + C[CH]c1cccc(C(=O)C[N+](=O)[O-])c1	3.339
C-C	isopropyl radical, C[CH]C + O=C(C[N+](=O)[O-])c1c[c]ccc1	4.424
C-C	CC(C)c1c[c]ccc1 + O=[C]C[N+](=O)[O-]	4.333
C-C	CC(C)c1cccc([C]=O)c1 + [CH2][N+](=O)[O-]	3.482
C-H	[CH2]C(C)c1cccc(C(=O)C[N+](=O)[O-])c1 + hydrogen atom, [H]	4.415
C-H	C[C](C)c1cccc(C(=O)C[N+](=O)[O-])c1 + hydrogen atom, [H]	3.773
C-H	CC(C)c1[c]ccc(C(=O)C[N+](=O)[O-])c1 + hydrogen atom, [H]	4.890
C-H	CC(C)c1c[c]cc(C(=O)C[N+](=O)[O-])c1 + hydrogen atom, [H]	4.893
C-H	CC(C)c1cc[c]c(C(=O)C[N+](=O)[O-])c1 + hydrogen atom, [H]	4.860
C-H	CC(C)c1cccc(C(=O)[CH][N+](=O)[O-])c1 + hydrogen atom, [H]	4.212
C-H	CC(C)c1[c]c(C(=O)C[N+](=O)[O-])ccc1 + hydrogen atom, [H]	4.816
C-N	[CH2]C(=O)c1cccc(C(C)C)c1 + O=[N+][O-]	2.236

**CC(C)(C)CC(N)C[N+](=O)[O-]**

bond	radicals formed	bond dissociation enthalpy (eV)
C-C	methyl radical, [CH3] + C[C](C)CC(N)C[N+](=O)[O-]	3.695
C-C	tert-butyl radical, C[C](C)C + [CH2]C(N)C[N+](=O)[O-]	3.738
C-C	[CH2]C(C)(C)C + N[CH]C[N+](=O)[O-]	3.408
C-N	CC(C)(C)C[CH]C[N+](=O)[O-] + amino radical, [NH2]	3.644
C-C	CC(C)(C)C[CH]N + [CH2][N+](=O)[O-]	3.583
C-H	[CH2]C(C)(C)CC(N)C[N+](=O)[O-] + hydrogen atom, [H]	4.422
C-H	CC(C)(C)[CH]C(N)C[N+](=O)[O-] + hydrogen atom, [H]	4.264
C-H	CC(C)(C)C[C](N)C[N+](=O)[O-] + hydrogen atom, [H]	3.760
N-H	CC(C)(C)CC([NH])C[N+](=O)[O-] + hydrogen atom, [H]	4.365
C-H	CC(C)(C)CC(N)[CH][N+](=O)[O-] + hydrogen atom, [H]	4.247
C-N	[CH2]C(N)CC(C)(C)C + O=[N+][O-]	2.724

**NC(=O)N1CC(S)CC1=O**

bond	radicals formed	bond dissociation enthalpy (eV)
C-N	amino radical, [NH2] + O=[C]N1CC(S)CC1=O	4.581
C-N	N[C]=O + O=C1CC(S)C[N]1	4.493
C-S	NC(=O)N1C[CH]CC1=O + sulfanyl radical, [SH]	3.106
N-H	[NH]C(=O)N1CC(S)CC1=O + hydrogen atom, [H]	5.029
C-H	NC(=O)N1[CH]C(S)CC1=O + hydrogen atom, [H]	4.067
C-H	NC(=O)N1C[C](S)CC1=O + hydrogen atom, [H]	4.000
S-H	NC(=O)N1CC([S])CC1=O + hydrogen atom, [H]	3.815
C-H	NC(=O)N1CC(S)[CH]C1=O + hydrogen atom, [H]	4.067

**C=CCP(C)(C)=O**

bond	radicals formed	bond dissociation enthalpy (eV)
C-C	vinyl radical, [CH]=C + [CH2]P(C)(C)=O	4.388
C-P	allyl radical, [CH2]C=C + C[P](C)=O	3.082
C-P	C=CC[P](C)=O + methyl radical, [CH3]	3.739
C-H	[CH]=CCP(C)(C)=O + hydrogen atom, [H]	4.820
C-H	C=[C]CP(C)(C)=O + hydrogen atom, [H]	4.678
C-H	C=C[CH]P(C)(C)=O + hydrogen atom, [H]	3.768
C-H	[CH2]P(C)(=O)CC=C + hydrogen atom, [H]	4.464

**NC(=O)CN=CCBr**

bond	radicals formed	bond dissociation enthalpy (eV)
C-N	amino radical, [NH2] + O=[C]CN=CCBr	4.424
C-C	N[C]=O + [CH2]N=CCBr	3.286
C-N	[CH2]C(N)=O + [N]=CCBr	3.241
C-C	[CH]=NCC(N)=O + [CH2]Br	3.911
C-Br	[CH2]C=NCC(N)=O + bromine atom, [Br]	2.518
N-H	[NH]C(=O)CN=CCBr + hydrogen atom, [H]	5.011
C-H	NC(=O)[CH]N=CCBr + hydrogen atom, [H]	3.613
C-H	NC(=O)CN=[C]CBr + hydrogen atom, [H]	4.343
C-H	NC(=O)CN=C[CH]Br + hydrogen atom, [H]	3.831

**C=CCCC(=O)OC(=O)CCCl**

bond	radicals formed	bond dissociation enthalpy (eV)
C-C	vinyl radical, [CH]=C + [CH2]CC(=O)OC(=O)CCCl	4.370
C-C	allyl radical, [CH2]C=C + [CH2]C(=O)OC(=O)CCCl	3.068
C-C	[CH2]CC=C + O=[C]OC(=O)CCCl	3.946
C-O	C=CCC[C]=O + [O]C(=O)CCCl	3.945
C-O	C=CCCC([O])=O + O=[C]CCCl	3.914
C-C	C=CCCC(=O)O[C]=O + [CH2]CCl	3.850
C-C	[CH2]C(=O)OC(=O)CCC=C + [CH2]Cl	3.636
C-Cl	[CH2]CC(=O)OC(=O)CCC=C + chlorine atom, [Cl]	3.646
C-H	[CH]=CCCC(=O)OC(=O)CCCl + hydrogen atom, [H]	4.807
C-H	C=[C]CCC(=O)OC(=O)CCCl + hydrogen atom, [H]	4.663
C-H	C=C[CH]CC(=O)OC(=O)CCCl + hydrogen atom, [H]	3.700
C-H	C=CC[CH]C(=O)OC(=O)CCCl + hydrogen atom, [H]	4.060
C-H	C=CCCC(=O)OC(=O)[CH]CCl + hydrogen atom, [H]	4.084
C-H	C=CCCC(=O)OC(=O)C[CH]Cl + hydrogen atom, [H]	4.279